**Calculated bond strengths (gas phase, 298.15 K, some bonds left out, machine-learned potential, ±0.02 eV)**

N#Cc1nc(C(N)=O)c[nH]1:

bond	radicals formed	bond dissociation enthalpy (eV)
C-C	[C]#N + NC(=O)c1c[nH][c]n1	5.816
C-H	N#Cc1nc(C(N)=O)[c][nH]1 + [H]	5.326
N-H	N#Cc1nc(C([NH])=O)c[nH]1 + [H]	5.057
C-C	N#Cc1n[c]c[nH]1 + N[C]=O	4.780
C-N	N#Cc1nc([C]=O)c[nH]1 + [NH2]	4.531
N-H	N#CC1=NC(C(N)=O)=C[N]1 + [H]	4.256

CSCCc1cccc(C=O)c1:

bond	radicals formed	bond dissociation enthalpy (eV)
C-H	CSCCc1[c]c(C=O)ccc1 + [H]	4.935
C-H	CSCCc1cc[c]c(C=O)c1 + [H]	4.927
C-H	CSCCc1c[c]cc(C=O)c1 + [H]	4.895
C-H	CSCCc1[c]ccc(C=O)c1 + [H]	4.887
C-C	[CH2]CSC + O=Cc1c[c]ccc1	4.453
C-C	CSCCc1c[c]ccc1 + [CH]=O	4.302
C-H	[CH2]SCCc1cccc(C=O)c1 + [H]	4.072
C-H	CS[CH]Cc1cccc(C=O)c1 + [H]	4.035
C-H	CSCCc1cccc([C]=O)c1 + [H]	3.945
C-H	CSC[CH]c1cccc(C=O)c1 + [H]	3.803
C-S	[CH3] + O=Cc1cccc(CC[S])c1	3.201
C-S	C[S] + [CH2]Cc1cccc(C=O)c1	3.199
C-C	[CH2]SC + [CH2]c1cccc(C=O)c1	3.052

FC(F)(F)c1cncc(C2CC2)c1:

bond	radicals formed	bond dissociation enthalpy (eV)
C-F	[F] + F[C](F)c1cncc(C2CC2)c1	5.184
C-C	FC(F)(F)c1c[c]cnc1 + [CH]1CC1	4.961
C-H	FC(F)(F)c1[c]c(C2CC2)cnc1 + [H]	4.901
C-C	F[C](F)F + [c]1cncc(C2CC2)c1	4.764
C-H	FC(F)(F)c1cncc(C2[CH]C2)c1 + [H]	4.734
C-H	FC(F)(F)c1[c]ncc(C2CC2)c1 + [H]	4.698
C-H	FC(F)(F)c1cn[c]c(C2CC2)c1 + [H]	4.617
C-H	FC(F)(F)c1cncc([C]2CC2)c1 + [H]	4.255

CC(=O)Oc1cccnc1Br:

bond	radicals formed	bond dissociation enthalpy (eV)
C-H	CC(=O)Oc1[c]ccnc1Br + [H]	4.959
C-H	CC(=O)Oc1c[c]cnc1Br + [H]	4.944
C-H	CC(=O)Oc1cc[c]nc1Br + [H]	4.731
C-O	CC([O])=O + Brc1[c]cccn1	4.348
C-H	[CH2]C(=O)Oc1cccnc1Br + [H]	4.287
C-C	[CH3] + O=[C]Oc1cccnc1Br	4.139
C-Br	CC(=O)Oc1[c]nccc1 + [Br]	3.377
C-O	C[C]=O + [O]c1cccnc1Br	3.314

C=CC(F)OCC=Cc1ccco1:

bond	radicals formed	bond dissociation enthalpy (eV)
C-C	[CH]=CCOC(F)C=C + [c]1ccco1	5.529
C-H	C=CC(F)OCC=Cc1[c]cco1 + [H]	5.209
C-H	C=CC(F)OCC=Cc1c[c]co1 + [H]	5.207
C-H	C=CC(F)OCC=Cc1cc[c]o1 + [H]	5.199
C-H	[CH]=CC(F)OCC=Cc1ccco1 + [H]	4.863
C-H	C=[C]C(F)OCC=Cc1ccco1 + [H]	4.844
C-H	C=CC(F)OC[C]=Cc1ccco1 + [H]	4.831
C-H	C=CC(F)OCC=[C]c1ccco1 + [H]	4.564
C-F	C=C[CH]OCC=Cc1ccco1 + [F]	4.425
C-C	[CH]=C + F[CH]OCC=Cc1ccco1	4.424
C-C	[CH2]OC(F)C=C + [CH]=Cc1ccco1	4.401
C-H	C=C[C](F)OCC=Cc1ccco1 + [H]	3.774
C-O	C=C[CH]F + [O]CC=Cc1ccco1	3.431
C-H	C=CC(F)O[CH]C=Cc1ccco1 + [H]	3.337
C-O	C=CC([O])F + [CH2]C=Cc1ccco1	2.822

ClCSSCC1CO1:

bond	radicals formed	bond dissociation enthalpy (eV)
C-H	ClCSSCC1[CH]O1 + [H]	4.527
C-H	ClCSSC[C]1CO1 + [H]	4.516
C-H	ClCSS[CH]C1CO1 + [H]	4.091
C-H	Cl[CH]SSCC1CO1 + [H]	4.069
C-C	[CH2]SSCCl + [CH]1CO1	3.973
C-Cl	[Cl] + [CH2]SSCC1CO1	3.356
S-S	[S]CCl + [S]CC1CO1	2.918
C-S	[S]SCCl + [CH2]C1CO1	2.572
C-S	[CH2]Cl + [S]SCC1CO1	2.477

COC1CCN(CCC2(C(=O)O)CCCCC2)C1:

bond	radicals formed	bond dissociation enthalpy (eV)
O-H	COC1CCN(CCC2(C([O])=O)CCCCC2)C1 + [H]	4.758
C-O	COC1CCN(CCC2([C]=O)CCCCC2)C1 + [OH]	4.749
C-H	COC1CCN(C[CH]C2(C(=O)O)CCCCC2)C1 + [H]	4.350
C-H	COC1[CH]CN(CCC2(C(=O)O)CCCCC2)C1 + [H]	4.308
C-H	COC1CCN(CCC2(C(=O)O)[CH]CCCC2)C1 + [H]	4.299
C-H	COC1CCN(CCC2(C(=O)O)CC[CH]CC2)C1 + [H]	4.297
C-H	COC1CCN(CCC2(C(=O)O)C[CH]CCC2)C1 + [H]	4.291
C-H	[CH2]OC1CCN(CCC2(C(=O)O)CCCCC2)C1 + [H]	4.251
C-H	CO[C]1CCN(CCC2(C(=O)O)CCCCC2)C1 + [H]	4.223
C-C	COC1CCN(CC[C]2CCCCC2)C1 + O=[C]O	4.055
C-H	COC1[CH]N(CCC2(C(=O)O)CCCCC2)CC1 + [H]	4.006
C-H	COC1C[CH]N(CCC2(C(=O)O)CCCCC2)C1 + [H]	3.971
C-H	COC1CCN([CH]CC2(C(=O)O)CCCCC2)C1 + [H]	3.954
C-O	C[O] + O=C(O)C1(CCN2C[CH]CC2)CCCCC1	3.770
C-C	[CH2]N1CCC(OC)C1 + [CH2]C1(C(=O)O)CCCCC1	3.667
C-O	[CH3] + [O]C1CCN(CCC2(C(=O)O)CCCCC2)C1	3.595
C-C	[CH2]CN1CCC(OC)C1 + O=C(O)[C]1CCCCC1	3.582
C-N	COC1CC[N]C1 + [CH2]CC1(C(=O)O)CCCCC1	3.552

NC(=O)CC(=O)Br:

bond	radicals formed	bond dissociation enthalpy (eV)
N-H	[NH]C(=O)CC(=O)Br + [H]	4.953
C-N	[NH2] + O=[C]CC(=O)Br	4.397
C-H	NC(=O)[CH]C(=O)Br + [H]	4.003
C-C	N[C]=O + [CH2]C(=O)Br	3.529
C-Br	NC(=O)C[C]=O + [Br]	2.974